Calculated proton affinities (gas phase, 298.15 K, ±2 kJ/mol):

O=C1CC(C(=O)O)CCN1

{"ion_formed": "O=C(O)C1CCNC(=[OH+])C1", "atom": "O", "proton_affinity_kj_per_mol": 913}

O=C1CC(C(F)(F)F)CCN1C1CC1

{"ion_formed": "[OH+]=C1CC(C(F)(F)F)CCN1C1CC1", "atom": "O", "proton_affinity_kj_per_mol": 917}

O=C1CC(C(F)(F)F)CCN1CO

{"ion_formed": "OCN1CCC(C(F)(F)F)CC1=[OH+]", "atom": "O", "proton_affinity_kj_per_mol": 882}

O=C1CC(C(F)(F)F)CCN1Cc1ccccc1

{"ion_formed": "[OH+]=C1CC(C(F)(F)F)CCN1Cc1ccccc1", "atom": "O", "proton_affinity_kj_per_mol": 915}